Reaction energies (computed, isolated molecules, 298.15 K, machine-learned potential, ±2 kJ/mol):

{"reaction": "CS(=O)NC(=S)NCO = CS(=O)NC(=S)NC=O + hydrogen ([H][H])", "type": "loss of hydrogen from the alcohol", "reaction_enthalpy_kj_per_mol": 38, "gibbs_energy_of_reaction_kj_per_mol": 3}
{"reaction": "CS(=O)NC(=S)NCO + chlorine (ClCl) = O=S(CCl)NC(=S)NCO + hydrogen chloride (Cl)", "type": "chlorination of a saturated carbon", "reaction_enthalpy_kj_per_mol": -91, "gibbs_energy_of_reaction_kj_per_mol": -88}
{"reaction": "CS(=O)NC(N)=S + chlorine (ClCl) = NC(=S)NS(=O)CCl + hydrogen chloride (Cl)", "type": "chlorination of a saturated carbon", "reaction_enthalpy_kj_per_mol": -101, "gibbs_energy_of_reaction_kj_per_mol": -98}